Computed positions (pm) and forces (nN, ±0.014), a distorted molecule. Atoms in the order of the SMILES, hydrogens last

**CC(=O)Nc1ncccc1C1CCC1**

Energy above the relaxed shape: 215 zJ

atom x y z Fx Fy Fz
C1 151.1 -280.9 -194.6 -7.349 2.584 -1.968
C2 86.0 -207.4 -78.5 3.851 1.761 -2.627
O3 -11.6 -244.6 -23.6 -3.227 -1.334 2.228
N4 152.4 -89.7 -50.7 2.842 0.370 -1.716
C5 132.2 -6.0 58.0 -2.221 1.439 2.316
N6 238.7 24.0 127.5 2.392 2.083 1.698
C7 234.0 109.8 236.2 -7.881 -3.639 -4.351
C8 111.0 151.0 287.5 -0.985 -2.113 -4.629
C9 -7.0 121.6 212.7 1.897 -0.569 -0.705
C10 4.9 46.3 94.4 -1.643 0.311 0.419
C11 -119.6 29.3 11.0 0.145 -2.817 0.809
C12 -109.5 45.9 -139.0 -0.393 2.159 -2.439
C13 -256.7 102.8 -134.2 3.707 4.571 -0.089
C14 -233.0 132.8 17.1 -1.654 -5.712 -2.091
H15 58.9 -311.8 -258.5 2.859 0.865 1.160
H16 218.0 -220.3 -248.8 1.270 0.683 -1.093
H17 189.5 -366.5 -158.8 2.725 -4.784 1.763
H18 248.2 -77.4 -93.2 -2.672 -0.596 1.342
H19 319.8 121.6 284.0 5.815 1.223 3.014
H20 98.4 202.0 374.9 0.243 2.219 3.478
H21 -107.1 158.8 241.2 1.306 -0.385 -0.055
H22 -166.5 -70.4 24.6 0.797 0.591 0.503
H23 -93.6 -37.9 -209.0 0.132 0.257 1.033
H24 -36.8 127.3 -164.6 -0.938 -0.951 0.200
H25 -277.8 193.9 -198.0 0.038 -1.985 0.935
H26 -324.0 26.5 -146.7 -2.822 -2.647 -0.782
H27 -316.4 110.6 82.1 0.012 0.534 0.548
H28 -190.7 222.9 25.6 1.755 5.887 1.096

Bond to hydrogen, length, relaxed length, force on H away from its neighbour:
C1–H15 116.4 108.7 -3.132
C1–H16 105.3 108.6 1.763
C1–H17 100.4 108.9 5.749
N4–H18 105.5 100.8 -3.036
C7–H19 98.9 108.2 6.646
C8–H20 102.0 108.0 4.061
C9–H21 110.5 108.1 -1.327
C11–H22 111.0 109.0 -0.806
C12–H23 110.3 108.7 -0.831
C12–H24 112.1 109.0 -1.345
C13–H25 113.2 108.7 -2.131
C13–H26 102.5 108.9 3.918
C14–H27 108.0 108.7 0.211
C14–H28 99.9 109.0 6.146